**Calculated vibrations of O=C[C@H]1COC[C@H]2CCC[C@@]21/C=N/O, C10H15NO3 (isolated molecules, harmonic)**

Vibrational wavenumbers, cm⁻¹: 64, 90, 116, 129, 155, 164, 198, 205, 243, 300, 325, 353, 359, 414, 420, 452, 481, 509, 568, 619, 665, 678, 773, 818, 874, 885, 909, 936, 950, 955, 986, 1000, 1015, 1026, 1067, 1074, 1089, 1114, 1141, 1158, 1169, 1190, 1225, 1236, 1263, 1268, 1289, 1291, 1300, 1322, 1323, 1337, 1342, 1362, 1385, 1395, 1424, 1426, 1450, 1496, 1504, 1506, 1512, 1526, 1702, 1772, 2932, 2980, 2997, 3014, 3040, 3044, 3054, 3070, 3098, 3103, 3105, 3114, 3123, 3143, 3835
Zero-point energy: 6.692 eV
Entropy at 298.15 K (vibrations below 60 cm^-1 counted as 60): 466.4 J/(mol K)
Rotational constants (GHz): 0.830, 0.641, 0.533